Enthalpies of isomers, calculated (gas phase, 298.15 K, from a machine-learned potential, ±0.8 kJ/mol)

C8H11NO

isomer,enthalpy above the lowest of these (kJ/mol)
C=CC/N=C\C=C/[C@@H]1CO1,24
C=CC/N=C\C=C\[C@@H]1CO1,16
C=CC/N=C/C=C/[C@@H]1CO1,0
C=CC/N=C/C=C\[C@@H]1CO1,9

C6H7BrO

isomer,enthalpy above the lowest of these (kJ/mol)
O=C/C=C/[C@@H]1C[C@H]1Br,0
O=C/C=C\[C@@H]1C[C@H]1Br,9
O=C/C=C/[C@@H]1C[C@@H]1Br,5
O=C/C=C\[C@@H]1C[C@@H]1Br,9

C14H18O2

isomer,enthalpy above the lowest of these (kJ/mol)
COC(=O)[C@@H]1CC[C@H](Cc2ccccc2)C1,0
COC(=O)[C@@H]1CC[C@@H](Cc2ccccc2)C1,0